**Reaction enthalpies from bond strengths (computed, gas phase, 298.15 K, bond dissociation enthalpies in kJ/mol, ±2 kJ/mol)**

CS(=O)(=O)c1ccc(O)[nH]1 + chlorine (ClCl) -> hydrogen chloride (Cl) + CS(=O)(=O)c1[nH]c(O)cc1Cl: ΔH -108 kJ/mol
  broken: H-C in CS(=O)(=O)c1ccc(O)[nH]1 504, Cl-Cl in chlorine (ClCl) 242
  formed: H-Cl in hydrogen chloride (Cl) 431, C-Cl in CS(=O)(=O)c1[nH]c(O)cc1Cl 423